Computed geometry and vibrations (gas phase, Å, at the energy minimum)

**SC/N=C/[C@@H]1CO1, C4H7NOS**

14
SC/N=C/[C@@H]1CO1
H 2.3462 0.5595 -0.4584
S 2.4794 1.0730 1.8298
H 1.9867 2.2785 -0.1849
C 1.7921 1.2688 0.1650
O -1.8932 -1.0873 -1.5895
N 0.3642 1.0374 0.1562
C -1.8679 -1.7895 -0.3518
H 1.7350 2.0321 2.3908
H -1.1046 -2.5537 -0.2751
H 0.6438 -0.7518 -0.8687
C -0.0345 -0.0338 -0.3937
H -2.1434 0.3834 -0.0612
H -2.8376 -2.0352 0.0598
C -1.4663 -0.3812 -0.4183

Frequencies (harmonic, cm-1): 45, 114, 132, 182, 232, 337, 432, 474, 512, 730, 818, 853, 876, 927, 991, 1023, 1081, 1099, 1159, 1168, 1207, 1246, 1262, 1309, 1340, 1440, 1491, 1528, 1722, 2709, 3014, 3026, 3114, 3124, 3177, 3212
Zero-point energy: 67.3 kcal/mol
Entropy at 298.15 K (vibrations below 60 cm^-1 counted as 60): 370.3 J/(mol K)
Rotational constants (GHz): 7.985, 0.795, 0.761

**SC/N=C\[C@@H]1CO1, C4H7NOS**

14
SC/N=C\[C@@H]1CO1
N -0.3550 -0.5567 1.4768
H -1.6952 1.4890 -1.4858
H 1.4112 -1.4175 0.6551
H 0.5995 -0.5816 -1.1655
O -1.3398 -0.5308 -2.0255
C -0.4055 -0.2269 -0.9816
C -0.9308 0.8213 -1.8629
H -0.2900 1.2107 -2.6424
C 1.0859 -0.7382 1.4460
H -2.0482 -0.2168 0.4282
H 1.3988 -1.1516 2.3984
S 2.0037 0.8012 1.1503
H 1.5332 1.4422 2.2258
C -0.9680 -0.3442 0.3829

Frequencies (harmonic, cm-1): 46, 82, 187, 205, 256, 312, 396, 542, 605, 714, 814, 859, 881, 908, 961, 990, 1057, 1083, 1156, 1160, 1190, 1242, 1280, 1304, 1349, 1433, 1508, 1527, 1711, 2706, 3046, 3113, 3115, 3139, 3174, 3215
Zero-point energy: 67.6 kcal/mol
Entropy at 298.15 K (vibrations below 60 cm^-1 counted as 60): 367.8 J/(mol K)
Rotational constants (GHz): 4.301, 1.246, 1.060

**SC/N=C/c1ccncc1, C7H8N2S**

18
SC/N=C/c1ccncc1
C -1.8004 -0.4653 2.3942
C -0.0320 0.8740 -1.3176
C 1.5942 -0.8369 -0.9619
H 0.2865 1.9928 -3.1194
N 1.7363 0.5496 -2.9168
H -0.9143 1.4166 -1.0122
H -2.3039 1.7186 3.1209
N -1.2547 0.0093 1.1439
H -2.8603 -0.6643 2.2616
C 0.6400 1.1884 -2.4880
H -1.3087 -1.3718 2.7625
C -0.2017 -0.5666 0.7237
C 0.4547 -0.1675 -0.5290
H 0.2672 -1.3886 1.2765
H 3.0787 -0.9515 -2.5131
H 2.0120 -1.6511 -0.3846
S -1.5863 0.7581 3.7136
C 2.1928 -0.4440 -2.1544

Frequencies (harmonic, cm-1): 37, 69, 107, 142, 214, 272, 316, 384, 389, 458, 533, 639, 676, 728, 752, 813, 837, 884, 892, 978, 994, 1006, 1009, 1018, 1084, 1089, 1104, 1230, 1238, 1251, 1267, 1311, 1355, 1401, 1443, 1490, 1530, 1607, 1646, 1697, 2709, 3011, 3019, 3120, 3174, 3180, 3192, 3217
Zero-point energy: 86.5 kcal/mol
Entropy at 298.15 K (vibrations below 60 cm^-1 counted as 60): 407.2 J/(mol K)
Rotational constants (GHz): 3.879, 0.444, 0.420

**SC/N=C\c1ccncc1, C7H8N2S**

18
SC/N=C\c1ccncc1
S 2.3469 -1.2845 -2.0131
H 1.6469 0.3630 0.1221
C 0.8247 0.6895 2.0812
C -1.6135 0.7675 0.9050
H 1.7869 0.6774 2.5760
H -2.6064 0.8186 0.4792
C 0.7477 0.5018 0.7058
C -0.7023 0.3760 -1.3676
H 2.1815 -1.1660 -3.3351
H 0.5492 -1.7127 -0.5605
C -1.4299 0.9262 2.2717
N -0.2368 -0.5107 -2.1556
C 0.5966 -1.5779 -1.6429
H -1.3616 1.1138 -1.8209
H -2.2795 1.0944 2.9206
N -0.2350 0.8914 2.8673
C -0.5041 0.5315 0.0952
H 0.2887 -2.4993 -2.1283

Frequencies (harmonic, cm-1): 42, 75, 131, 158, 209, 268, 349, 382, 442, 460, 560, 668, 683, 723, 757, 811, 834, 873, 901, 949, 978, 991, 1007, 1010, 1074, 1093, 1107, 1218, 1243, 1252, 1262, 1310, 1356, 1408, 1443, 1504, 1528, 1599, 1642, 1690, 2708, 3047, 3107, 3126, 3176, 3178, 3194, 3200
Zero-point energy: 86.8 kcal/mol
Entropy at 298.15 K (vibrations below 60 cm^-1 counted as 60): 401.7 J/(mol K)
Rotational constants (GHz): 2.537, 0.659, 0.549